Calculated conformers of O=C(/C=C\c1ccco1)OCF (isolated molecules, atoms numbered as in the SMILES, hydrogens last, from a machine-learned potential, ±0.004 eV)

conformer: shape | energy above the lowest (eV)
1: O1-C2-C3-C4 -3°; C3-C4-C5-C6 0°; O1-C2-O10-C11 2°; C2-O10-C11-F12 82° | 0.000
2: O1-C2-C3-C4 3°; C3-C4-C5-C6 -3°; O1-C2-O10-C11 2°; C2-O10-C11-F12 84° | 0.000
3: O1-C2-C3-C4 -2°; C3-C4-C5-C6 0°; O1-C2-O10-C11 0°; C2-O10-C11-F12 177° | 0.069
4: O1-C2-C3-C4 154°; C3-C4-C5-C6 -12°; O1-C2-O10-C11 -7°; C2-O10-C11-F12 -88° | 0.133
5: O1-C2-C3-C4 130°; C3-C4-C5-C6 168°; O1-C2-O10-C11 -3°; C2-O10-C11-F12 86° | 0.180

19
O=C(/C=C\c1ccco1)OCF conformer 1, 0.000 eV
O 0.6773 1.0296 -0.9459
C 1.1505 -0.0656 -1.1049
C 0.7369 -1.3242 -0.4871
C -0.2364 -1.4923 0.4313
C -1.1284 -0.5732 1.0821
C -1.3897 0.7717 1.0895
C -2.4392 0.9760 2.0270
C -2.7480 -0.2497 2.5254
O -1.9707 -1.2024 1.9717
O 2.2013 -0.2978 -1.9534
C 2.7186 0.8346 -2.5864
F 3.5902 1.4685 -1.7461
H 1.2847 -2.1953 -0.8124
H -0.3931 -2.5107 0.7668
H -0.8831 1.5029 0.4908
H -2.9030 1.9085 2.2936
H -3.4671 -0.5894 3.2477
H 3.2719 0.4765 -3.4476
H 1.9272 1.5324 -2.8420

19
O=C(/C=C\c1ccco1)OCF conformer 2, 0.000 eV
O 1.4109 -0.5205 -0.3784
C 1.2359 -0.5932 0.8101
C 0.0630 -0.1745 1.5757
C -1.0833 0.3387 1.0837
C -1.5193 0.6397 -0.2516
C -1.0190 0.6008 -1.5266
C -2.0520 1.0734 -2.3822
C -3.1071 1.3671 -1.5783
O -2.8111 1.1156 -0.2868
O 2.1677 -1.1269 1.6618
C 3.3616 -1.5367 1.0645
F 4.2019 -0.4650 0.9474
H 0.1427 -0.3078 2.6436
H -1.8437 0.5751 1.8187
H -0.0335 0.2746 -1.7946
H -2.0156 1.1821 -3.4511
H -4.0940 1.7463 -1.7693
H 3.8127 -2.2532 1.7423
H 3.1822 -1.9355 0.0711

19
O=C(/C=C\c1ccco1)OCF conformer 3, 0.069 eV
O -0.7030 0.8375 -1.1042
C -1.4823 0.5441 -0.2269
C -1.2131 -0.1927 1.0084
C -0.0350 -0.7191 1.3996
C 1.2671 -0.7480 0.7921
C 1.8752 -0.2971 -0.3496
C 3.2303 -0.7236 -0.2832
C 3.3588 -1.4009 0.8874
O 2.1878 -1.4295 1.5561
O -2.7892 0.8877 -0.2867
C -3.1402 1.6011 -1.4538
F -4.4775 1.7979 -1.3670
H -2.0659 -0.3178 1.6581
H -0.0457 -1.2322 2.3538
H 1.3936 0.2663 -1.1243
H 4.0052 -0.5506 -1.0079
H 4.1843 -1.8985 1.3619
H -2.9162 1.0120 -2.3393
H -2.6343 2.5633 -1.4745

19
O=C(/C=C\c1ccco1)OCF conformer 4, 0.133 eV
O -1.8567 1.1828 2.4455
C -0.9750 0.6636 1.8151
C -0.6943 -0.7784 1.8355
C -0.1167 -1.5525 0.8975
C 0.3613 -1.2799 -0.4360
C 0.2734 -0.2794 -1.3644
C 0.9185 -0.7558 -2.5401
C 1.3547 -2.0086 -2.2512
O 1.0229 -2.3507 -0.9880
O -0.0921 1.3676 1.0470
C -0.3640 2.7289 0.8990
F -1.1997 2.8955 -0.1752
H -1.0651 -1.2583 2.7290
H -0.0182 -2.6012 1.1523
H -0.2047 0.6717 -1.2292
H 1.0390 -0.2367 -3.4737
H 1.8927 -2.7487 -2.8140
H -0.8568 3.1293 1.7787
H 0.5808 3.2109 0.6723